**Enthalpies of isomers, computed (isolated molecules, 298.15 K)**

C11H16N8O (±0.9 kcal/mol)

{"isomer": "c1noc(/N=C(\\NCC2CCCCC2)c2nn[nH]n2)n1", "delta_h_relative_to_the_lowest_isomer_listed_kcal_per_mol": 60.2}
{"isomer": "C(=N\\[C@H]1CCNC[C@@H](Cc2nnon2)C1)/n1cncn1", "delta_h_relative_to_the_lowest_isomer_listed_kcal_per_mol": 93.9}
{"isomer": "O=C(Nc1nnc[nH]1)N[C@H]1Cc2nc[nH]c2CCCN1", "delta_h_relative_to_the_lowest_isomer_listed_kcal_per_mol": 0.0}
{"isomer": "CC(C)(C)n1cnc(C(=O)Nc2cc(NN)ncn2)n1", "delta_h_relative_to_the_lowest_isomer_listed_kcal_per_mol": 9.9}

C6H11NO5 (±0.2 kcal/mol)

{"isomer": "COC(=O)C[C@H](O)[C@H](O)C(N)=O", "delta_h_relative_to_the_lowest_isomer_listed_kcal_per_mol": 0.0}
{"isomer": "COC(=O)C[C@H](O)[C@@H](O)C(N)=O", "delta_h_relative_to_the_lowest_isomer_listed_kcal_per_mol": 0.1}

C16H14O (±0.3 kcal/mol)

{"isomer": "C(=C/C=C\\c1ccco1)/C=C\\c1ccccc1", "delta_h_relative_to_the_lowest_isomer_listed_kcal_per_mol": 4.7}
{"isomer": "C(/C=C\\c1ccco1)=C/C=C/c1ccccc1", "delta_h_relative_to_the_lowest_isomer_listed_kcal_per_mol": 2.2}
{"isomer": "C(/C=C\\c1ccccc1)=C/C=C/c1ccco1", "delta_h_relative_to_the_lowest_isomer_listed_kcal_per_mol": 2.6}
{"isomer": "C(=C/C=C/c1ccco1)/C=C/c1ccccc1", "delta_h_relative_to_the_lowest_isomer_listed_kcal_per_mol": 0.0}

C7H13NS (±0.4 kcal/mol)

{"isomer": "CS[C@H]1CCC=C1CN", "delta_h_relative_to_the_lowest_isomer_listed_kcal_per_mol": 3.9}
{"isomer": "CS[C@H]1CCC=C[C@@H]1N", "delta_h_relative_to_the_lowest_isomer_listed_kcal_per_mol": 1.1}
{"isomer": "CS[C@H]1C[C@@H]1/C=C/CN", "delta_h_relative_to_the_lowest_isomer_listed_kcal_per_mol": 28.1}
{"isomer": "CN(C)/C=C(\\S)C1CC1", "delta_h_relative_to_the_lowest_isomer_listed_kcal_per_mol": 34.1}
{"isomer": "NC[C@H]1C=CCC[C@@H]1S", "delta_h_relative_to_the_lowest_isomer_listed_kcal_per_mol": 0.0}
{"isomer": "CN(C)[C@H]1CCC=C1S", "delta_h_relative_to_the_lowest_isomer_listed_kcal_per_mol": 11.2}